**Conformers (calculated, isolated molecules, atoms numbered as in the SMILES, hydrogens last, ±0.1 kcal/mol)**

C[C@@H](CCN)CCCO:

| conformer | shape | ΔE (kcal/mol) |
| --- | --- | --- |
| 1 | C1-C2-C3-C4 -174°; C2-C3-C4-N5 -96°; C3-C4-N5-H18 171°; C1-C2-C6-C7 -44°; C2-C6-C7-C8 -71°; hydrogen bond O9-H···N5 1.91 Å | 0.00 |
| 2 | C1-C2-C3-C4 -61°; C2-C3-C4-N5 -57°; C3-C4-N5-H18 180°; C1-C2-C6-C7 63°; C2-C6-C7-C8 171° | 1.42 |
| 3 | C1-C2-C3-C4 -173°; C2-C3-C4-N5 175°; C3-C4-N5-H18 -64°; C1-C2-C6-C7 59°; C2-C6-C7-C8 174° | 1.48 |
| 4 | C1-C2-C3-C4 -56°; C2-C3-C4-N5 -57°; C3-C4-N5-H18 -62°; C1-C2-C6-C7 173°; C2-C6-C7-C8 -174° | 1.59 |
| 5 | C1-C2-C3-C4 -176°; C2-C3-C4-N5 58°; C3-C4-N5-H18 -62°; C1-C2-C6-C7 59°; C2-C6-C7-C8 173° | 1.67 |

CC[C@@H](CC(=O)OC)N(C)C:

| conformer | shape | ΔE (kcal/mol) |
| --- | --- | --- |
| 1 | C1-C2-C3-C4 71°; C2-C3-C4-C5 -176°; C3-C4-C5-O6 59°; C4-C5-O7-C8 178°; C2-C3-N9-C10 77° | 0.00 |
| 2 | C1-C2-C3-C4 176°; C2-C3-C4-C5 -72°; C3-C4-C5-O6 -29°; C4-C5-O7-C8 178°; C2-C3-N9-C10 -70° | 0.03 |
| 3 | C1-C2-C3-C4 176°; C2-C3-C4-C5 -66°; C3-C4-C5-O6 109°; C4-C5-O7-C8 179°; C2-C3-N9-C10 -70° | 0.31 |
| 4 | C1-C2-C3-C4 -180°; C2-C3-C4-C5 -164°; C3-C4-C5-O6 55°; C4-C5-O7-C8 179°; C2-C3-N9-C10 -67° | 0.41 |
| 5 | C1-C2-C3-C4 60°; C2-C3-C4-C5 -84°; C3-C4-C5-O6 -40°; C4-C5-O7-C8 179°; C2-C3-N9-C10 -73° | 0.73 |

CC[C@@H](CCC(C)(C)C)CNC(C)=O:

| conformer | shape | ΔE (kcal/mol) |
| --- | --- | --- |
| 1 | C1-C2-C3-C4 179°; C2-C3-C4-C5 -168°; C3-C4-C5-C6 -180°; C4-C5-C6-C7 60°; C2-C3-C10-N11 -60° | 0.00 |
| 2 | C1-C2-C3-C4 172°; C2-C3-C4-C5 -66°; C3-C4-C5-C6 -172°; C4-C5-C6-C7 -177°; C2-C3-C10-N11 -64° | 1.15 |
| 3 | C1-C2-C3-C4 -55°; C2-C3-C4-C5 -59°; C3-C4-C5-C6 -175°; C4-C5-C6-C7 -180°; C2-C3-C10-N11 171° | 1.40 |
| 4 | C1-C2-C3-C4 162°; C2-C3-C4-C5 -77°; C3-C4-C5-C6 174°; C4-C5-C6-C7 -66°; C2-C3-C10-N11 169° | 1.57 |
| 5 | C1-C2-C3-C4 58°; C2-C3-C4-C5 56°; C3-C4-C5-C6 174°; C4-C5-C6-C7 -64°; C2-C3-C10-N11 64° | 1.78 |

CC[C@@H](CCC(F)(F)F)N(C)C:

| conformer | shape | ΔE (kcal/mol) |
| --- | --- | --- |
| 1 | C1-C2-C3-C4 67°; C2-C3-C4-C5 -180°; C3-C4-C5-C6 176°; C4-C5-C6-F7 60°; C2-C3-N10-C11 72° | 0.00 |
| 2 | C1-C2-C3-C4 49°; C2-C3-C4-C5 66°; C3-C4-C5-C6 179°; C4-C5-C6-F7 180°; C2-C3-N10-C11 54° | 0.69 |
| 3 | C1-C2-C3-C4 180°; C2-C3-C4-C5 -68°; C3-C4-C5-C6 -173°; C4-C5-C6-F7 61°; C2-C3-N10-C11 162° | 0.97 |
| 4 | C1-C2-C3-C4 -64°; C2-C3-C4-C5 -50°; C3-C4-C5-C6 -170°; C4-C5-C6-F7 -179°; C2-C3-N10-C11 57° | 1.66 |
| 5 | C1-C2-C3-C4 174°; C2-C3-C4-C5 -179°; C3-C4-C5-C6 71°; C4-C5-C6-F7 53°; C2-C3-N10-C11 -43° | 1.72 |